Calculated bonds broken and formed (isolated molecules, 298.15 K, bond dissociation enthalpies in kJ/mol, from a machine-learned potential, ±2 kJ/mol)

O=[N+]([O-])CCC(Cl)C1CC1 + hydrogen peroxide (OO) → O=[N+]([O-])CCO + OC(Cl)C1CC1
Broken: C-C in O=[N+]([O-])CCC(Cl)C1CC1 368.8, O-O in hydrogen peroxide (OO) 209.5
Formed: C-O in O=[N+]([O-])CCO 403.3, C-O in OC(Cl)C1CC1 392.3
ΔH = 578.3 - 795.6 = -217.3 kJ/mol

OCCC1=NOCC1 + hydrogen bromide (Br) → BrCCC1=NOCC1 + water (O)
Broken: C-O in OCCC1=NOCC1 405.9, Br-H in hydrogen bromide (Br) 364.7
Formed: C-Br in BrCCC1=NOCC1 298.3, O-H in water (O) 496.4
ΔH = 770.6 - 794.7 = -24.1 kJ/mol

CC(CC(=O)O)[N+](=O)[O-] + hydrogen ([H][H]) → O=C(O)CC[N+](=O)[O-] + methane (C)
Broken: C-C in CC(CC(=O)O)[N+](=O)[O-] 377.3, H-H in hydrogen ([H][H]) 435.4
Formed: C-H in O=C(O)CC[N+](=O)[O-] 414.2, C-H in methane (C) 438.0
ΔH = 812.7 - 852.2 = -39.5 kJ/mol